## Enthalpies of isomers (computed, isolated molecules, 298.15 K)

### C9H9F3N2O (±0.03 eV)

isomer: relative enthalpy (eV)
- OCc1cc(C(F)(F)F)nc(C2CC2)n1: 1.672
- FC(F)(F)O[C@@H]1CCCc2nnccc21: 1.597
- CC(=O)Nc1cc(N)cc(C(F)(F)F)c1: 0.000

### C14H18 (±0.01 eV)

- C=CC/C=C\c1cccc(C(C)C)c1: 0.026
- C=CC/C=C/c1cccc(C(C)C)c1: 0.000

### C7H11ClO2 (±0.02 eV)

- C#CC[C@@](O)(CCCl)OC: 3.000
- O=C(O)[C@H]1CC[C@H](Cl)CC1: 0.000

### C12H11F3O3 (±0.012 eV)

- CC(=O)O/C=C/OCc1ccc(C(F)(F)F)cc1: 0.008
- CC(=O)O/C=C\OCc1ccc(C(F)(F)F)cc1: 0.000